# Bonds broken and formed (calculated, gas phase, 298.15 K, bond dissociation enthalpies in kcal/mol, machine-learned potential, ±0.5 kcal/mol)

FC(F)(F)OC=CCS + N → NOC(F)(F)F + C=CCS: ΔH 38.8 kcal/mol
  broken: O-C in FC(F)(F)OC=CCS 109.6, N-H in N 107.2
  formed: O-N in NOC(F)(F)F 66.6, C-H in C=CCS 111.4

CN(C)N1CCC(CO)CC1=O + N → CN(C)N1CCC(CN)CC1=O + O: ΔH -3.2 kcal/mol
  broken: C-O in CN(C)N1CCC(CO)CC1=O 94.4, N-H in N 107.2
  formed: C-N in CN(C)N1CCC(CN)CC1=O 86.2, O-H in O 118.6

CON=CC1CCCC1 + CCl → C + CON=CC1CCC(Cl)C1: ΔH -7.6 kcal/mol
  broken: H-C in CON=CC1CCCC1 96.3, C-Cl in CCl 83.6
  formed: H-C in C 104.7, C-Cl in CON=CC1CCC(Cl)C1 82.8

O=C(CF)c1cccc(O)c1 + CCl → Cc1cccc(O)c1 + O=C(Cl)CF: ΔH -5.3 kcal/mol
  broken: C-C in O=C(CF)c1cccc(O)c1 97.9, C-Cl in CCl 83.6
  formed: C-C in Cc1cccc(O)c1 103.2, C-Cl in O=C(Cl)CF 83.6

OCC(O)C(O)B(O)O + C → CO + OCCC(O)B(O)O: ΔH 12.0 kcal/mol
  broken: O-C in OCC(O)C(O)B(O)O 96.4, C-H in C 104.7
  formed: O-C in CO 91.8, C-H in OCCC(O)B(O)O 97.3